Computed torsional profiles (gas phase, the rest relaxed at each angle, atoms numbered as in the SMILES, hydrogens last, ±0.4 kJ/mol):

PCCCl

P1-C2-C3-Cl4 angle (degrees),torsional energy (kJ/mol)
0,27.1
30,17.5
60,5.4
90,10.0
120,18.0
150,8.0
180,0.0
210,8.0
240,18.0
270,10.0
300,5.4
330,17.5

COc1ccc([C@@H](F)Cl)cc1

C5-C6-C7-F8 angle (degrees),torsional energy (kJ/mol)
0,2.7
30,3.8
60,4.9
90,2.9
120,0.8
150,0.6
180,1.8
210,4.2
240,5.8
270,3.3
300,0.2
330,0.7

FC(F)(F)O[C@@H]1C=CCCC1

C2-O5-C6-C7 angle (degrees),torsional energy (kJ/mol)
0,17.5
30,13.2
60,13.5
90,11.6
120,18.2
150,12.8
180,3.6
210,1.1
240,0.3
270,0.9
300,6.2
330,12.8

COC(=O)[C@@H]1CNC1=O

O2-C3-C5-C6 angle (degrees),torsional energy (kJ/mol)
0,9.3
30,5.1
60,6.0
90,10.3
120,11.5
150,6.7
180,0.7
210,1.1
240,6.2
270,11.5
300,14.8
330,14.1

C/[N+]([O-])=C/c1ccc(F)cc1

N2-C4-C5-C6 angle (degrees),torsional energy (kJ/mol)
0,0.0
30,5.9
60,20.7
90,29.2
120,21.2
150,6.5
180,6.7
210,6.5
240,21.2
270,29.2
300,20.7
330,5.9